Enthalpies of homolysis, computed (isolated molecules, 298.15 K, machine-learned potential, ±0.6 kcal/mol):

Nc1ccc(C2=CC3CCC2C3)cc1:

{"bond": "N-H", "radicals_formed": "[NH]c1ccc(C2=CC3CCC2C3)cc1 + hydrogen atom ([H])", "enthalpy_of_homolysis_kcal_per_mol": 88.0}
{"bond": "C-H", "radicals_formed": "Nc1ccc(C2=CC3[CH]CC2C3)cc1 + hydrogen atom ([H])", "enthalpy_of_homolysis_kcal_per_mol": 99.0}
{"bond": "C-H", "radicals_formed": "Nc1ccc(C2=CC3C[CH]C2C3)cc1 + hydrogen atom ([H])", "enthalpy_of_homolysis_kcal_per_mol": 99.4}
{"bond": "C-N", "radicals_formed": "amino radical ([NH2]) + [c]1ccc(C2=CC3CCC2C3)cc1", "enthalpy_of_homolysis_kcal_per_mol": 104.2}
{"bond": "C-H", "radicals_formed": "Nc1ccc(C2=CC3[CH]C2CC3)cc1 + hydrogen atom ([H])", "enthalpy_of_homolysis_kcal_per_mol": 104.5}
{"bond": "C-H", "radicals_formed": "Nc1ccc(C2=CC3CC[C]2C3)cc1 + hydrogen atom ([H])", "enthalpy_of_homolysis_kcal_per_mol": 107.6}
{"bond": "C-H", "radicals_formed": "Nc1ccc(C2=C[C]3CCC2C3)cc1 + hydrogen atom ([H])", "enthalpy_of_homolysis_kcal_per_mol": 107.7}
{"bond": "C-H", "radicals_formed": "Nc1c[c]c(C2=CC3CCC2C3)cc1 + hydrogen atom ([H])", "enthalpy_of_homolysis_kcal_per_mol": 112.4}
{"bond": "C-H", "radicals_formed": "Nc1[c]cc(C2=CC3CCC2C3)cc1 + hydrogen atom ([H])", "enthalpy_of_homolysis_kcal_per_mol": 112.9}
{"bond": "C-H", "radicals_formed": "Nc1ccc(C2=[C]C3CCC2C3)cc1 + hydrogen atom ([H])", "enthalpy_of_homolysis_kcal_per_mol": 113.7}
{"bond": "C-C", "radicals_formed": "Nc1cc[c]cc1 + [C]1=CC2CCC1C2", "enthalpy_of_homolysis_kcal_per_mol": 122.5}

Clc1cccc2cc(-c3ccccc3)[nH]c12:

{"bond": "N-H", "radicals_formed": "Clc1cccc2c1[N]C(c1ccccc1)=C2 + hydrogen atom ([H])", "enthalpy_of_homolysis_kcal_per_mol": 92.8}
{"bond": "C-Cl", "radicals_formed": "chlorine atom ([Cl]) + [c]1cccc2cc(-c3ccccc3)[nH]c12", "enthalpy_of_homolysis_kcal_per_mol": 98.9}
{"bond": "C-H", "radicals_formed": "Clc1cccc2cc(-c3[c]cccc3)[nH]c12 + hydrogen atom ([H])", "enthalpy_of_homolysis_kcal_per_mol": 111.7}
{"bond": "C-H", "radicals_formed": "Clc1cccc2cc(-c3c[c]ccc3)[nH]c12 + hydrogen atom ([H])", "enthalpy_of_homolysis_kcal_per_mol": 112.7}
{"bond": "C-H", "radicals_formed": "Clc1cccc2cc(-c3cc[c]cc3)[nH]c12 + hydrogen atom ([H])", "enthalpy_of_homolysis_kcal_per_mol": 113.1}
{"bond": "C-H", "radicals_formed": "Clc1c[c]cc2cc(-c3ccccc3)[nH]c12 + hydrogen atom ([H])", "enthalpy_of_homolysis_kcal_per_mol": 113.2}
{"bond": "C-H", "radicals_formed": "Clc1cc[c]c2cc(-c3ccccc3)[nH]c12 + hydrogen atom ([H])", "enthalpy_of_homolysis_kcal_per_mol": 113.7}
{"bond": "C-H", "radicals_formed": "Clc1[c]ccc2cc(-c3ccccc3)[nH]c12 + hydrogen atom ([H])", "enthalpy_of_homolysis_kcal_per_mol": 114.7}
{"bond": "C-H", "radicals_formed": "Clc1cccc2[c]c(-c3ccccc3)[nH]c12 + hydrogen atom ([H])", "enthalpy_of_homolysis_kcal_per_mol": 119.7}
{"bond": "C-C", "radicals_formed": "Clc1cccc2c[c][nH]c12 + phenyl radical ([c]1ccccc1)", "enthalpy_of_homolysis_kcal_per_mol": 126.5}

CCc1ccc(Br)o1:

{"bond": "C-C", "radicals_formed": "methyl radical ([CH3]) + [CH2]c1ccc(Br)o1", "enthalpy_of_homolysis_kcal_per_mol": 74.5}
{"bond": "C-H", "radicals_formed": "C[CH]c1ccc(Br)o1 + hydrogen atom ([H])", "enthalpy_of_homolysis_kcal_per_mol": 84.2}
{"bond": "C-Br", "radicals_formed": "CCc1cc[c]o1 + bromine atom ([Br])", "enthalpy_of_homolysis_kcal_per_mol": 86.1}
{"bond": "C-H", "radicals_formed": "[CH2]Cc1ccc(Br)o1 + hydrogen atom ([H])", "enthalpy_of_homolysis_kcal_per_mol": 102.3}
{"bond": "C-C", "radicals_formed": "ethyl radical ([CH2]C) + Brc1cc[c]o1", "enthalpy_of_homolysis_kcal_per_mol": 112.6}
{"bond": "C-H", "radicals_formed": "CCc1[c]cc(Br)o1 + hydrogen atom ([H])", "enthalpy_of_homolysis_kcal_per_mol": 119.8}
{"bond": "C-H", "radicals_formed": "CCc1c[c]c(Br)o1 + hydrogen atom ([H])", "enthalpy_of_homolysis_kcal_per_mol": 120.9}

COC(=O)c1ccc2ccc([N+](=O)[O-])nc2c1:

{"bond": "C-N", "radicals_formed": "COC(=O)c1ccc2cc[c]nc2c1 + O=[N+][O-]", "enthalpy_of_homolysis_kcal_per_mol": 65.2}
{"bond": "C-O", "radicals_formed": "methyl radical ([CH3]) + [O]C(=O)c1ccc2ccc([N+](=O)[O-])nc2c1", "enthalpy_of_homolysis_kcal_per_mol": 89.1}
{"bond": "C-H", "radicals_formed": "[CH2]OC(=O)c1ccc2ccc([N+](=O)[O-])nc2c1 + hydrogen atom ([H])", "enthalpy_of_homolysis_kcal_per_mol": 99.5}
{"bond": "C-O", "radicals_formed": "methoxy radical (C[O]) + O=[C]c1ccc2ccc([N+](=O)[O-])nc2c1", "enthalpy_of_homolysis_kcal_per_mol": 101.4}
{"bond": "C-C", "radicals_formed": "CO[C]=O + O=[N+]([O-])c1ccc2cc[c]cc2n1", "enthalpy_of_homolysis_kcal_per_mol": 107.5}
{"bond": "C-H", "radicals_formed": "COC(=O)c1ccc2[c]cc([N+](=O)[O-])nc2c1 + hydrogen atom ([H])", "enthalpy_of_homolysis_kcal_per_mol": 113.6}
{"bond": "C-H", "radicals_formed": "COC(=O)c1c[c]c2ccc([N+](=O)[O-])nc2c1 + hydrogen atom ([H])", "enthalpy_of_homolysis_kcal_per_mol": 113.6}
{"bond": "C-H", "radicals_formed": "COC(=O)c1[c]cc2ccc([N+](=O)[O-])nc2c1 + hydrogen atom ([H])", "enthalpy_of_homolysis_kcal_per_mol": 114.8}
{"bond": "C-H", "radicals_formed": "COC(=O)c1ccc2c[c]c([N+](=O)[O-])nc2c1 + hydrogen atom ([H])", "enthalpy_of_homolysis_kcal_per_mol": 115.4}
{"bond": "C-H", "radicals_formed": "COC(=O)c1[c]c2nc([N+](=O)[O-])ccc2cc1 + hydrogen atom ([H])", "enthalpy_of_homolysis_kcal_per_mol": 116.6}

O=C(CCl)C(O)c1ccccc1:

{"bond": "C-C", "radicals_formed": "O=[C]CCl + O[CH]c1ccccc1", "enthalpy_of_homolysis_kcal_per_mol": 70.0}
{"bond": "C-H", "radicals_formed": "O=C(CCl)[C](O)c1ccccc1 + hydrogen atom ([H])", "enthalpy_of_homolysis_kcal_per_mol": 74.9}
{"bond": "C-Cl", "radicals_formed": "[CH2]C(=O)C(O)c1ccccc1 + chlorine atom ([Cl])", "enthalpy_of_homolysis_kcal_per_mol": 75.3}
{"bond": "C-O", "radicals_formed": "O=C([CH]c1ccccc1)CCl + hydroxyl radical ([OH])", "enthalpy_of_homolysis_kcal_per_mol": 79.6}
{"bond": "C-C", "radicals_formed": "O=[C]C(O)c1ccccc1 + [CH2]Cl", "enthalpy_of_homolysis_kcal_per_mol": 83.1}
{"bond": "C-C", "radicals_formed": "O=C([CH]O)CCl + phenyl radical ([c]1ccccc1)", "enthalpy_of_homolysis_kcal_per_mol": 83.2}
{"bond": "C-H", "radicals_formed": "O=C([CH]Cl)C(O)c1ccccc1 + hydrogen atom ([H])", "enthalpy_of_homolysis_kcal_per_mol": 90.0}
{"bond": "O-H", "radicals_formed": "[O]C(C(=O)CCl)c1ccccc1 + hydrogen atom ([H])", "enthalpy_of_homolysis_kcal_per_mol": 107.6}
{"bond": "C-H", "radicals_formed": "O=C(CCl)C(O)c1c[c]ccc1 + hydrogen atom ([H])", "enthalpy_of_homolysis_kcal_per_mol": 112.9}
{"bond": "C-H", "radicals_formed": "O=C(CCl)C(O)c1cc[c]cc1 + hydrogen atom ([H])", "enthalpy_of_homolysis_kcal_per_mol": 113.0}
{"bond": "C-H", "radicals_formed": "O=C(CCl)C(O)c1[c]cccc1 + hydrogen atom ([H])", "enthalpy_of_homolysis_kcal_per_mol": 113.0}

O=C(O)c1ncccc1-c1ccccc1:

{"bond": "C-C", "radicals_formed": "O=[C]O + [c]1ncccc1-c1ccccc1", "enthalpy_of_homolysis_kcal_per_mol": 97.5}
{"bond": "C-H", "radicals_formed": "O=C(O)c1n[c]ccc1-c1ccccc1 + hydrogen atom ([H])", "enthalpy_of_homolysis_kcal_per_mol": 109.1}
{"bond": "C-O", "radicals_formed": "O=[C]c1ncccc1-c1ccccc1 + hydroxyl radical ([OH])", "enthalpy_of_homolysis_kcal_per_mol": 109.8}
{"bond": "O-H", "radicals_formed": "[O]C(=O)c1ncccc1-c1ccccc1 + hydrogen atom ([H])", "enthalpy_of_homolysis_kcal_per_mol": 111.1}
{"bond": "C-H", "radicals_formed": "O=C(O)c1ncccc1-c1c[c]ccc1 + hydrogen atom ([H])", "enthalpy_of_homolysis_kcal_per_mol": 112.9}
{"bond": "C-H", "radicals_formed": "O=C(O)c1ncccc1-c1cc[c]cc1 + hydrogen atom ([H])", "enthalpy_of_homolysis_kcal_per_mol": 113.0}
{"bond": "C-H", "radicals_formed": "O=C(O)c1ncc[c]c1-c1ccccc1 + hydrogen atom ([H])", "enthalpy_of_homolysis_kcal_per_mol": 113.1}
{"bond": "C-H", "radicals_formed": "O=C(O)c1ncccc1-c1[c]cccc1 + hydrogen atom ([H])", "enthalpy_of_homolysis_kcal_per_mol": 113.4}
{"bond": "C-H", "radicals_formed": "O=C(O)c1nc[c]cc1-c1ccccc1 + hydrogen atom ([H])", "enthalpy_of_homolysis_kcal_per_mol": 113.9}
{"bond": "C-C", "radicals_formed": "O=C(O)c1[c]cccn1 + phenyl radical ([c]1ccccc1)", "enthalpy_of_homolysis_kcal_per_mol": 116.5}

O=CC=CC=Cc1ccc([N+](=O)[O-])cc1:

{"bond": "C-N", "radicals_formed": "O=CC=CC=Cc1cc[c]cc1 + O=[N+][O-]", "enthalpy_of_homolysis_kcal_per_mol": 73.3}
{"bond": "C-H", "radicals_formed": "O=[C]C=CC=Cc1ccc([N+](=O)[O-])cc1 + hydrogen atom ([H])", "enthalpy_of_homolysis_kcal_per_mol": 90.5}
{"bond": "C-H", "radicals_formed": "O=CC=[C]C=Cc1ccc([N+](=O)[O-])cc1 + hydrogen atom ([H])", "enthalpy_of_homolysis_kcal_per_mol": 98.0}
{"bond": "C-C", "radicals_formed": "formyl radical ([CH]=O) + [CH]=CC=Cc1ccc([N+](=O)[O-])cc1", "enthalpy_of_homolysis_kcal_per_mol": 98.5}
{"bond": "C-H", "radicals_formed": "O=CC=C[C]=Cc1ccc([N+](=O)[O-])cc1 + hydrogen atom ([H])", "enthalpy_of_homolysis_kcal_per_mol": 99.9}
{"bond": "C-H", "radicals_formed": "O=CC=CC=[C]c1ccc([N+](=O)[O-])cc1 + hydrogen atom ([H])", "enthalpy_of_homolysis_kcal_per_mol": 104.8}
{"bond": "C-H", "radicals_formed": "O=CC=CC=Cc1[c]cc([N+](=O)[O-])cc1 + hydrogen atom ([H])", "enthalpy_of_homolysis_kcal_per_mol": 112.8}
{"bond": "C-H", "radicals_formed": "O=C[C]=CC=Cc1ccc([N+](=O)[O-])cc1 + hydrogen atom ([H])", "enthalpy_of_homolysis_kcal_per_mol": 113.4}
{"bond": "C-H", "radicals_formed": "O=CC=CC=Cc1c[c]c([N+](=O)[O-])cc1 + hydrogen atom ([H])", "enthalpy_of_homolysis_kcal_per_mol": 115.7}
{"bond": "C-C", "radicals_formed": "[CH]=CC=CC=O + O=[N+]([O-])c1cc[c]cc1", "enthalpy_of_homolysis_kcal_per_mol": 118.7}
{"bond": "C-C", "radicals_formed": "[CH]=CC=O + [CH]=Cc1ccc([N+](=O)[O-])cc1", "enthalpy_of_homolysis_kcal_per_mol": 118.9}

C=CN1CCOC(Cc2ccccc2)C1:

{"bond": "C-C", "radicals_formed": "C=CN1C[CH]OCC1 + benzyl radical ([CH2]c1ccccc1)", "enthalpy_of_homolysis_kcal_per_mol": 77.8}
{"bond": "C-H", "radicals_formed": "C=CN1CCOC([CH]c2ccccc2)C1 + hydrogen atom ([H])", "enthalpy_of_homolysis_kcal_per_mol": 89.6}
{"bond": "C-H", "radicals_formed": "C=CN1[CH]COC(Cc2ccccc2)C1 + hydrogen atom ([H])", "enthalpy_of_homolysis_kcal_per_mol": 92.1}
{"bond": "C-H", "radicals_formed": "C=CN1[CH]C(Cc2ccccc2)OCC1 + hydrogen atom ([H])", "enthalpy_of_homolysis_kcal_per_mol": 92.6}
{"bond": "C-H", "radicals_formed": "C=CN1CCO[C](Cc2ccccc2)C1 + hydrogen atom ([H])", "enthalpy_of_homolysis_kcal_per_mol": 96.1}
{"bond": "C-N", "radicals_formed": "vinyl radical ([CH]=C) + c1ccc(CC2C[N]CCO2)cc1", "enthalpy_of_homolysis_kcal_per_mol": 96.9}
{"bond": "C-H", "radicals_formed": "C=CN1C[CH]OC(Cc2ccccc2)C1 + hydrogen atom ([H])", "enthalpy_of_homolysis_kcal_per_mol": 97.1}
{"bond": "C-C", "radicals_formed": "[CH2]C1CN(C=C)CCO1 + phenyl radical ([c]1ccccc1)", "enthalpy_of_homolysis_kcal_per_mol": 104.3}
{"bond": "C-H", "radicals_formed": "C=[C]N1CCOC(Cc2ccccc2)C1 + hydrogen atom ([H])", "enthalpy_of_homolysis_kcal_per_mol": 107.5}
{"bond": "C-H", "radicals_formed": "[CH]=CN1CCOC(Cc2ccccc2)C1 + hydrogen atom ([H])", "enthalpy_of_homolysis_kcal_per_mol": 112.4}
{"bond": "C-H", "radicals_formed": "C=CN1CCOC(Cc2[c]cccc2)C1 + hydrogen atom ([H])", "enthalpy_of_homolysis_kcal_per_mol": 112.4}
{"bond": "C-H", "radicals_formed": "C=CN1CCOC(Cc2c[c]ccc2)C1 + hydrogen atom ([H])", "enthalpy_of_homolysis_kcal_per_mol": 112.5}
{"bond": "C-H", "radicals_formed": "C=CN1CCOC(Cc2cc[c]cc2)C1 + hydrogen atom ([H])", "enthalpy_of_homolysis_kcal_per_mol": 112.9}